# Calculated proton affinity by substituent (isolated molecules, 298.15 K, ±0.02 eV)

| substituent | molecule | product | proton affinity (eV) |
| --- | --- | --- | --- |
| H | COC(CC(C)=O)OC | COC(CC(C)=O)[OH+]C | 9.146 |
| ethynyl | C#CC(CC(C)=O)(OC)OC | C#CC(CC(C)=O)(OC)[OH+]C | 9.184 |
| ethyl | CCC(CC(C)=O)(OC)OC | CCC(CC(C)=O)(OC)[OH+]C | 9.287 |
| vinyl | C=CC(CC(C)=O)(OC)OC | C=CC(CC(C)=O)(OC)[OH+]C | 9.297 |
| 4-methylphenyl | COC(CC(C)=O)(OC)c1ccc(C)cc1 | COC(CC(C)=O)([OH+]C)c1ccc(C)cc1 | 9.344 |
| 4-methoxyphenyl | COc1ccc(C(CC(C)=O)(OC)OC)cc1 | COc1ccc(C(CC(C)=O)(OC)[OH+]C)cc1 | 9.381 |